Enthalpies of isomers (computed, isolated molecules, 298.15 K, ±0.011 eV)

**C8H15NO**

{"isomer": "CC(=O)[C@@H]1CC[C@H]1N(C)C", "delta_h_relative_to_the_lowest_isomer_listed_ev": 0.000}
{"isomer": "CC(=O)[C@@H]1CC[C@@H]1N(C)C", "delta_h_relative_to_the_lowest_isomer_listed_ev": 0.072}

**C14H21N**

{"isomer": "NC[C@@H]1CCC[C@H](Cc2ccccc2)C1", "delta_h_relative_to_the_lowest_isomer_listed_ev": 0.000}
{"isomer": "NC[C@@H]1CCC[C@@H](Cc2ccccc2)C1", "delta_h_relative_to_the_lowest_isomer_listed_ev": 0.073}

**C12H20N2OS**

{"isomer": "O=C(C[C@@H]1CC[C@H]2NC[C@@H]2C1)N1CCSC1", "delta_h_relative_to_the_lowest_isomer_listed_ev": 0.334}
{"isomer": "O=C(C[C@@H]1CC[C@@H]2NC[C@H]2C1)N1CCSC1", "delta_h_relative_to_the_lowest_isomer_listed_ev": 0.403}
{"isomer": "O=C(C[C@@H]1CC[C@@H]2NC[C@@H]2C1)N1CCSC1", "delta_h_relative_to_the_lowest_isomer_listed_ev": 0.000}
{"isomer": "O=C(C[C@@H]1CC[C@H]2NC[C@H]2C1)N1CCSC1", "delta_h_relative_to_the_lowest_isomer_listed_ev": 0.100}